**Calculated conformers (gas phase, atoms numbered as in the SMILES, hydrogens last, ±0.1 kcal/mol)**

COc1ccc([C@@](O)(CS)OC)cc1:

| conformer | shape | ΔE (kcal/mol) |
| --- | --- | --- |
| 1 | C1-O2-C3-C4 1°; C5-C6-C7-O8 -17°; C6-C7-O8-H20 164°; C6-C7-C9-S10 -173°; C7-C9-S10-H23 -62° | 0.00 |
| 2 | C1-O2-C3-C4 0°; C5-C6-C7-O8 164°; C6-C7-O8-H20 164°; C6-C7-C9-S10 -173°; C7-C9-S10-H23 -61° | 0.16 |
| 3 | C1-O2-C3-C4 180°; C5-C6-C7-O8 164°; C6-C7-O8-H20 168°; C6-C7-C9-S10 -175°; C7-C9-S10-H23 117° | 1.83 |
| 4 | C1-O2-C3-C4 0°; C5-C6-C7-O8 -17°; C6-C7-O8-H20 165°; C6-C7-C9-S10 -65°; C7-C9-S10-H23 61° | 3.65 |
| 5 | C1-O2-C3-C4 -1°; C5-C6-C7-O8 140°; C6-C7-O8-H20 -53°; C6-C7-C9-S10 67°; C7-C9-S10-H23 -58° | 3.74 |

COc1ccc([C@@](O)(Cc2ccco2)OC)cc1:

| conformer | shape | ΔE (kcal/mol) |
| --- | --- | --- |
| 1 | C1-O2-C3-C4 0°; C5-C6-C7-O8 164°; C6-C7-O8-H24 165°; C6-C7-C9-C10 178°; C7-C9-C10-C11 -115° | 0.00 |
| 2 | C1-O2-C3-C4 179°; C5-C6-C7-O8 165°; C6-C7-O8-H24 171°; C6-C7-C9-C10 -171°; C7-C9-C10-C11 -51° | 0.31 |
| 3 | C1-O2-C3-C4 0°; C5-C6-C7-O8 -39°; C6-C7-O8-H24 -53°; C6-C7-C9-C10 61°; C7-C9-C10-C11 -87° | 1.24 |
| 4 | C1-O2-C3-C4 -179°; C5-C6-C7-O8 164°; C6-C7-O8-H24 177°; C6-C7-C9-C10 58°; C7-C9-C10-C11 78° | 1.26 |
| 5 | C1-O2-C3-C4 180°; C5-C6-C7-O8 169°; C6-C7-O8-H24 179°; C6-C7-C9-C10 -56°; C7-C9-C10-C11 -50° | 1.85 |